Calculated geometry (isolated molecules, Å, at the energy minimum)

**OCOB(O)c1cc(/N=N/c2c(/C=N/O)n[nH]c2Br)no1, C8H8BBrN6O5**

Rotational constants (GHz): 0.305, 0.107, 0.080

29
C8H8BBrN6O5
O 5.6518 1.2500 -2.6810
C 5.3980 1.6716 -1.3815
O 4.0904 1.3026 -0.9690
B 3.0460 2.1322 -1.2068
O 3.2256 3.3655 -1.7392
C 1.6198 1.6226 -0.8173
C 1.1153 0.4781 -0.2932
C -0.2814 0.7330 -0.2133
N -1.3394 -0.0663 0.2458
N -0.9381 -1.1993 0.6207
C -1.9444 -2.0356 1.0851
C -3.3596 -1.8971 1.2405
C -4.1943 -0.7440 0.9105
N -5.3209 -0.6116 1.4986
O -5.9771 0.5220 1.0235
N -3.8847 -3.0072 1.7477
N -2.8413 -3.8407 1.9327
C -1.6718 -3.3099 1.5513
Br -0.0738 -4.2300 1.6810
N -0.5964 1.9304 -0.6516
O 0.5956 2.4973 -1.0356
H 5.6727 0.2908 -2.6885
H 5.5071 2.7516 -1.3801
H 6.0745 1.2103 -0.6643
H 2.4036 3.8478 -1.8482
H 1.6410 -0.4126 -0.0065
H -3.8356 -0.0201 0.1900
H -6.7836 0.5286 1.5437
H -2.9990 -4.7600 2.3046

**OCOB(O)c1ccccc1, C7H9BO3**

Rotational constants (GHz): 3.129, 0.568, 0.490

20
C7H9BO3
O 2.8068 0.5425 2.5879
C 2.9497 0.5015 1.1893
O 1.7323 0.6514 0.5103
B 0.6922 -0.2271 0.7370
O 0.6910 -1.1135 1.7682
C -0.5207 -0.1851 -0.2390
C -0.5289 0.6640 -1.3511
C -1.6137 0.6952 -2.2191
C -2.7112 -0.1278 -1.9867
C -2.7210 -0.9791 -0.8863
C -1.6338 -1.0050 -0.0212
H 2.5199 1.4243 2.8365
H 3.6019 1.2978 0.8374
H 3.3911 -0.4701 0.9733
H 1.3943 -0.9381 2.4012
H 0.3248 1.3030 -1.5322
H -1.6055 1.3562 -3.0745
H -3.5562 -0.1057 -2.6608
H -3.5736 -1.6187 -0.7051
H -1.6394 -1.6659 0.8349

**OCOB(O)c1cnc2onnc2c1, C6H6BN3O4**

Rotational constants (GHz): 2.414, 0.318, 0.284

20
C6H6BN3O4
O 2.4487 -2.9356 0.9936
C 1.1928 -2.7228 1.5828
O 0.6857 -1.4336 1.3370
B 0.5413 -0.9731 0.0506
O 1.0544 -1.5991 -1.0386
C -0.2580 0.3497 -0.1602
C -0.8555 1.0173 0.9323
N -1.5563 2.1529 0.8765
C -1.6554 2.6308 -0.3531
O -2.3018 3.7509 -0.6765
N -2.1402 3.8703 -2.1252
N -1.4719 2.9114 -2.5567
C -1.1212 2.0759 -1.5084
C -0.3944 0.8985 -1.4338
H 3.0988 -2.3989 1.4533
H 1.2356 -2.8357 2.6632
H 0.5353 -3.4740 1.1494
H 1.6683 -2.3025 -0.8029
H -0.7489 0.5887 1.9201
H 0.0427 0.4288 -2.3033

**OCO[C@@](Cl)(/C=N/O)c1ccc(F)nc1, C8H8ClFN2O3**

Rotational constants (GHz): 0.671, 0.383, 0.307

23
C8H8ClFN2O3
O 2.6047 -1.4306 2.3125
C 2.1670 -0.4718 1.4185
O 0.8255 -0.0622 1.7041
C -0.1645 -0.5700 0.8840
Cl -0.0956 -2.4180 0.9080
C -1.4616 -0.2303 1.5532
N -2.3858 0.3148 0.8726
O -3.5079 0.5399 1.6615
C -0.0640 -0.0825 -0.5432
C 0.4367 1.2009 -0.7730
C 0.4781 1.6919 -2.0636
C -0.0064 0.8582 -3.0635
F 0.0173 1.3045 -4.3180
N -0.4937 -0.3414 -2.8907
C -0.5224 -0.8057 -1.6347
H 2.1327 -2.2473 2.1263
H 2.2209 -0.8121 0.3829
H 2.7877 0.4055 1.5670
H -1.5610 -0.4689 2.6070
H -4.1211 0.9486 1.0456
H 0.7837 1.8025 0.0546
H 0.8580 2.6725 -2.3028
H -0.9284 -1.7985 -1.5083

**OCO[C@@](Cl)(/C=N\O)c1ccc(F)nc1, C8H8ClFN2O3**

Rotational constants (GHz): 0.768, 0.396, 0.324

23
C8H8ClFN2O3
O 1.9207 -1.3096 2.9339
C 1.9021 -0.6221 1.7339
O 0.9431 0.4380 1.7542
C -0.2449 0.2138 1.0773
Cl -1.0660 -1.2851 1.7516
C -1.1029 1.4015 1.4420
N -2.2717 1.7003 1.0341
O -2.7868 0.7537 0.1552
C -0.0234 0.0548 -0.4171
C -0.7235 -0.8294 -1.2367
C -0.4416 -0.8610 -2.5891
C 0.5311 0.0164 -3.0511
F 0.8189 0.0068 -4.3512
N 1.2038 0.8663 -2.3213
C 0.9236 0.8805 -1.0118
H 1.0948 -1.7958 3.0090
H 1.6946 -1.2739 0.8836
H 2.8723 -0.1491 1.6250
H -0.6599 2.0963 2.1420
H -3.6485 1.1191 -0.0597
H -1.4774 -1.4777 -0.8183
H -0.9458 -1.5275 -3.2711
H 1.4878 1.5838 -0.4144

**OCO[C@@]12CCCS[C@@H]1CCCS2, C9H16O2S2**

Rotational constants (GHz): 0.946, 0.571, 0.462

29
C9H16O2S2
O -1.8760 0.2674 -2.8802
C -0.8076 -0.5734 -2.5438
O 0.0839 0.0478 -1.6528
C 0.0801 -0.3709 -0.2797
C 0.7274 -1.7558 -0.1953
C 1.0475 -2.2449 1.2120
C 2.0237 -1.3156 1.9122
S 1.3328 0.3358 2.1306
C 0.9353 0.7083 0.4027
C 0.2970 2.0967 0.3449
C -1.0807 2.1726 0.9947
C -2.0785 1.2462 0.3210
S -1.5869 -0.4912 0.4254
H -1.5269 0.9855 -3.4123
H -1.2553 -1.4609 -2.1052
H -0.2267 -0.8302 -3.4304
H 0.0782 -2.4754 -0.6982
H 1.6508 -1.6923 -0.7783
H 0.1348 -2.3256 1.8028
H 1.4869 -3.2426 1.1419
H 2.9588 -1.2462 1.3519
H 2.2582 -1.6691 2.9153
H 1.8766 0.7355 -0.1538
H 0.2177 2.3818 -0.7052
H 0.9740 2.8043 0.8261
H -1.4492 3.1980 0.9185
H -1.0134 1.9270 2.0552
H -3.0506 1.2898 0.8107
H -2.2119 1.4974 -0.7306